A relaxed molecule, calculated positions (bohr). Atoms in the order of the SMILES, hydrogens last

**O=[N+]([O-])/C=C/C=N\F**

atom x y z
O1 4.904 2.965 1.597
N2 3.766 1.378 0.357
O3 4.694 -0.007 -1.235
C4 1.071 1.178 0.881
C5 -0.357 -0.473 -0.371
C6 -3.040 -0.640 0.170
N7 -4.647 -2.127 -0.859
F8 -3.435 -3.644 -2.660
H9 0.462 2.479 2.325
H10 0.473 -1.682 -1.785
H11 -3.890 0.573 1.582

Bonds of each atom but hydrogen, with their lengths:
O1: N2 2.313
N2: O1 2.313, O3 2.305, C4 2.753
O3: N2 2.305
C4: N2 2.753, C5 2.516, H9 2.037
C5: C4 2.516, C6 2.742, H10 2.037
C6: C5 2.742, N7 2.419, H11 2.046
N7: C6 2.419, F8 2.648
F8: N7 2.648

Double bonds: O1=N2, C4=C5, C6=N7

C4=C5 E: N2 and C6 on opposite sides
C6=N7 Z: C5 and F8 on the same side